Conformers, calculated (gas phase, atoms numbered as in the SMILES, hydrogens last, ±0.1 kcal/mol)

**CO/C(C[S@@](C)=O)=N\Cc1ccco1**

conformer: shape | ΔE (kcal/mol)
- 1: C1-O2-C3-C4 -12°; O2-C3-C4-S5 -80°; C3-C4-S5-C6 -43°; C3-N8-C9-C10 97°; N8-C9-C10-C11 111° | 0.00
- 2: C1-O2-C3-C4 -3°; O2-C3-C4-S5 -86°; C3-C4-S5-C6 -56°; C3-N8-C9-C10 179°; N8-C9-C10-C11 4° | 0.19
- 3: C1-O2-C3-C4 13°; O2-C3-C4-S5 76°; C3-C4-S5-C6 72°; C3-N8-C9-C10 -85°; N8-C9-C10-C11 107° | 1.34
- 4: C1-O2-C3-C4 4°; O2-C3-C4-S5 81°; C3-C4-S5-C6 77°; C3-N8-C9-C10 -179°; N8-C9-C10-C11 -2° | 1.36
- 5: C1-O2-C3-C4 4°; O2-C3-C4-S5 89°; C3-C4-S5-C6 176°; C3-N8-C9-C10 -179°; N8-C9-C10-C11 2° | 1.84

**O=Cc1ccccc1O**

- 1: O1-C2-C3-C4 -180°; C7-C8-O9-H15 180°; hydrogen bond O9-H···O1 1.77 Å | 0.00
- 2: O1-C2-C3-C4 -1°; C7-C8-O9-H15 0° | 7.68

**Cc1nc(SC2Cc3ccccc3C2)nc(S(N)(=O)=O)n1**

- 1: N3-C4-S5-C6 179°; C4-S5-C6-C7 -66°; N15-C16-S17-N18 49°; C16-S17-N18-H34 -96° | 0.00
- 2: N3-C4-S5-C6 -180°; C4-S5-C6-C7 -169°; N15-C16-S17-N18 -164°; C16-S17-N18-H34 -59° | 0.23
- 3: N3-C4-S5-C6 179°; C4-S5-C6-C7 -74°; N15-C16-S17-N18 173°; C16-S17-N18-H34 -67° | 0.31
- 4: N3-C4-S5-C6 179°; C4-S5-C6-C7 -171°; N15-C16-S17-N18 -55°; C16-S17-N18-H34 103° | 2.51
- 5: N3-C4-S5-C6 0°; C4-S5-C6-C7 -167°; N15-C16-S17-N18 41°; C16-S17-N18-H34 -96° | 3.01

**N#C[C@@](N)(Cl)COC(F)(F)F**

- 1: C2-C3-N4-H12 60°; C2-C3-C6-O7 177°; C3-C6-O7-C8 179°; C6-O7-C8-F9 -60° | 0.00
- 2: C2-C3-N4-H12 173°; C2-C3-C6-O7 -59°; C3-C6-O7-C8 180°; C6-O7-C8-F9 60° | 1.61
- 3: C2-C3-N4-H12 -69°; C2-C3-C6-O7 66°; C3-C6-O7-C8 179°; C6-O7-C8-F9 -60° | 1.88
- 4: C2-C3-N4-H12 -52°; C2-C3-C6-O7 -52°; C3-C6-O7-C8 -177°; C6-O7-C8-F9 -60° | 3.81

**CC(=O)/C=C(/O)CCC(=O)O**

- 1: C1-C2-C4-C5 169°; C4-C5-O6-H16 -163°; C4-C5-C7-C8 95°; C5-C7-C8-C9 72°; C7-C8-C9-O10 -1°; hydrogen bond O6-H···O10 1.90 Å | 0.00
- 2: C1-C2-C4-C5 -171°; C4-C5-O6-H16 170°; C4-C5-C7-C8 -90°; C5-C7-C8-C9 -63°; C7-C8-C9-O10 153° | 3.87
- 3: C1-C2-C4-C5 -174°; C4-C5-O6-H16 1°; C4-C5-C7-C8 -79°; C5-C7-C8-C9 156°; C7-C8-C9-O10 112°; hydrogen bond O11-H···O3 1.84 Å | 4.00
- 4: C1-C2-C4-C5 168°; C4-C5-O6-H16 -161°; C4-C5-C7-C8 92°; C5-C7-C8-C9 70°; C7-C8-C9-O10 2°; hydrogen bond O6-H···O10 1.91 Å | 4.05